# Conformers (calculated, isolated molecules, atoms numbered as in the SMILES, hydrogens last, ±0.1 kcal/mol)

## C[S@@](=O)[C@@H](Br)Cc1ccco1

conformer  shape                                                  relative energy (kcal/mol)
1          C1-S2-C4-Br5 72°; S2-C4-C6-C7 175°; C4-C6-C7-C8 118°   0.00
2          C1-S2-C4-Br5 76°; S2-C4-C6-C7 -58°; C4-C6-C7-C8 86°    0.37
3          C1-S2-C4-Br5 71°; S2-C4-C6-C7 171°; C4-C6-C7-C8 -88°   0.94
4          C1-S2-C4-Br5 71°; S2-C4-C6-C7 -68°; C4-C6-C7-C8 -109°  1.25

## C[S@@](=O)[C@H](Br)Cc1ccco1

conformer  shape                                                    relative energy (kcal/mol)
1          C1-S2-C4-Br5 -52°; S2-C4-C6-C7 -60°; C4-C6-C7-C8 114°    0.00
2          C1-S2-C4-Br5 -53°; S2-C4-C6-C7 -172°; C4-C6-C7-C8 -117°  0.47
3          C1-S2-C4-Br5 69°; S2-C4-C6-C7 -161°; C4-C6-C7-C8 86°     0.65
4          C1-S2-C4-Br5 -58°; S2-C4-C6-C7 -64°; C4-C6-C7-C8 -85°    1.64
5          C1-S2-C4-Br5 68°; S2-C4-C6-C7 74°; C4-C6-C7-C8 70°       1.89

## CO[C@@H]1C[C@H](Br)CS[C@@H]1CN

conformer  shape                                                                                                                                                   relative energy (kcal/mol)
1          C1-O2-C3-C4 -159°; S8-C9-C10-N11 164°; C9-C10-N11-H24 54°; O2 on C3 equatorial; Br6 on C5 equatorial; C10 on C9 axial; hydrogen bond N11-H···O2 2.27 Å  0.00
2          C1-O2-C3-C4 -165°; S8-C9-C10-N11 -51°; C9-C10-N11-H24 -165°; O2 on C3 equatorial; Br6 on C5 equatorial; C10 on C9 axial                                 0.43
3          C1-O2-C3-C4 -79°; S8-C9-C10-N11 -53°; C9-C10-N11-H24 78°; O2 on C3 equatorial; Br6 on C5 equatorial; C10 on C9 axial                                    0.54
4          C1-O2-C3-C4 -169°; S8-C9-C10-N11 73°; C9-C10-N11-H24 74°; O2 on C3 equatorial; Br6 on C5 equatorial; C10 on C9 axial                                    1.09
5          C1-O2-C3-C4 -164°; S8-C9-C10-N11 -53°; C9-C10-N11-H24 -63°; O2 on C3 equatorial; Br6 on C5 equatorial; C10 on C9 axial                                  2.08

## COC(=O)CN(C=O)CC=O

conformer  shape                                                                                     relative energy (kcal/mol)
1          C1-O2-C3-O4 0°; O2-C3-C5-N6 -179°; C3-C5-N6-C7 116°; C5-N6-C7-O8 177°; C5-N6-C9-C10 -69°  0.00
2          C1-O2-C3-O4 0°; O2-C3-C5-N6 -176°; C3-C5-N6-C7 98°; C5-N6-C7-O8 3°; C5-N6-C9-C10 -68°     0.31
3          C1-O2-C3-O4 0°; O2-C3-C5-N6 -177°; C3-C5-N6-C7 88°; C5-N6-C7-O8 1°; C5-N6-C9-C10 74°      1.13
4          C1-O2-C3-O4 -2°; O2-C3-C5-N6 -16°; C3-C5-N6-C7 114°; C5-N6-C7-O8 -178°; C5-N6-C9-C10 98°  1.67

## O=C(N[C@@H]1CNC[C@@H](C(=O)O)C1)c1cccnn1

conformer  shape                                                                                                                              relative energy (kcal/mol)
1          O1-C2-N3-C4 -2°; C2-N3-C4-C5 -82°; C7-C8-C9-O10 0°; C8-C9-O11-H27 180°; O1-C2-C13-C14 0°; N3 on C4 equatorial; C9 on C8 axial      0.00
2          O1-C2-N3-C4 2°; C2-N3-C4-C5 -153°; C7-C8-C9-O10 9°; C8-C9-O11-H27 -178°; O1-C2-C13-C14 2°; N3 on C4 equatorial; C9 on C8 axial     0.03
3          O1-C2-N3-C4 2°; C2-N3-C4-C5 64°; C7-C8-C9-O10 9°; C8-C9-O11-H27 -179°; O1-C2-C13-C14 1°; N3 on C4 equatorial; C9 on C8 axial       1.13
4          O1-C2-N3-C4 3°; C2-N3-C4-C5 -164°; C7-C8-C9-O10 16°; C8-C9-O11-H27 -178°; O1-C2-C13-C14 1°; N3 on C4 axial; C9 on C8 equatorial    1.17
5          O1-C2-N3-C4 1°; C2-N3-C4-C5 -79°; C7-C8-C9-O10 -110°; C8-C9-O11-H27 -178°; O1-C2-C13-C14 -2°; N3 on C4 axial; C9 on C8 equatorial  1.45

## O=C(N[C@@H]1CNC[C@H](C(=O)O)C1)c1cccnn1

conformer  shape                                                                                                                                   relative energy (kcal/mol)
1          O1-C2-N3-C4 3°; C2-N3-C4-C5 -151°; C7-C8-C9-O10 -101°; C8-C9-O11-H27 -177°; O1-C2-C13-C14 1°; N3 on C4 equatorial; C9 on C8 equatorial  0.00
2          O1-C2-N3-C4 2°; C2-N3-C4-C5 -151°; C7-C8-C9-O10 -18°; C8-C9-O11-H27 178°; O1-C2-C13-C14 2°; N3 on C4 equatorial; C9 on C8 equatorial    0.29
3          O1-C2-N3-C4 0°; C2-N3-C4-C5 64°; C7-C8-C9-O10 -11°; C8-C9-O11-H27 179°; O1-C2-C13-C14 0°; N3 on C4 equatorial; C9 on C8 equatorial      1.60
4          O1-C2-N3-C4 -3°; C2-N3-C4-C5 -83°; C7-C8-C9-O10 -21°; C8-C9-O11-H27 -3°; O1-C2-C13-C14 -1°; N3 on C4 equatorial; C9 on C8 equatorial    5.28